Torsional energies of N=C/C=C/F (computed, gas phase, the rest relaxed at each angle, atoms numbered as in the SMILES, hydrogens last, ±0.1 kcal/mol)

N1-C2-C3-C4 angle (degrees): energy (kcal/mol)
0: 3.7
60: 3.6
120: 4.7
180: 0.0
240: 4.7
300: 3.6